# Geometry and vibrations of O=[N+]([O-])/C=C/C=C\C=C\S, C6H7NO2S, calculated (isolated molecules, Å, at the energy minimum)

17
O=[N+]([O-])/C=C/C=C\C=C\S
H -1.2216 0.1235 -0.0236
H -1.0378 2.4202 -2.0598
C 1.9502 -1.9049 1.5386
H 1.2418 1.4887 -1.3704
C -1.4086 1.6737 -1.3778
H 0.2535 -3.0335 2.6407
H 0.0194 -1.2153 1.0837
C 1.0806 -1.0993 0.9031
S 1.5840 -3.1742 2.6694
C 0.7577 0.7753 -0.7163
O -3.4340 2.4908 -1.9922
H 2.6073 -0.0112 -0.1486
C -0.6818 0.8107 -0.6602
O -3.4057 0.8703 -0.5461
H 3.0147 -1.8004 1.3660
N -2.8538 1.6691 -1.2910
C 1.5341 -0.0833 -0.0153

Vibrational wavenumbers, cm⁻¹: 41, 55, 110, 122, 161, 182, 227, 269, 298, 342, 421, 460, 516, 651, 710, 752, 787, 825, 839, 863, 942, 964, 984, 995, 1013, 1061, 1184, 1235, 1261, 1289, 1305, 1341, 1382, 1450, 1574, 1602, 1651, 1677, 2702, 3158, 3170, 3176, 3182, 3208, 3251
Zero-point energy: 76.3 kcal/mol
Entropy at 298.15 K (vibrations below 60 cm^-1 counted as 60): 432.9 J/(mol K)
Rotational constants (GHz): 2.934, 0.332, 0.298